**Deprotonation enthalpy by substituent (computed, gas phase, 298.15 K, ±0.5 kcal/mol)**

substituent: molecule; product; deprotonation enthalpy (kcal/mol)
- nitro: CC(=O)CC(N)C[N+](=O)[O-]; CC(=O)CC([NH-])C[N+](=O)[O-]; 371.6
- hydroxymethyl: CC(=O)CC(N)CCO; CC(=O)CC([NH-])CCO; 372.2
- cyano: CC(=O)CC(N)CC#N; CC(=O)CC([NH-])CC#N; 373.2
- methylsulfonyl: CC(=O)CC(N)CS(C)(=O)=O; CC(=O)CC([NH-])CS(C)(=O)=O; 374.1
- acetamido: CC(=O)CC(N)CNC(C)=O; CC(=O)CC([NH-])CNC(C)=O; 375.0
- chloro: CC(=O)CC(N)CCl; CC(=O)CC([NH-])CCl; 376.0
- hydroxy: CC(=O)CC(N)CO; CC(=O)CC([NH-])CO; 377.7
- formyl: CC(=O)CC(N)CC=O; CC(=O)CC([NH-])CC=O; 378.3
- trifluoromethyl: CC(=O)CC(N)CC(F)(F)F; CC(=O)CC([NH-])CC(F)(F)F; 378.5
- acetyl: CC(=O)CC(N)CC(C)=O; CC(=O)CC([NH-])CC(C)=O; 378.6
- mercapto: CC(=O)CC(N)CS; CC(=O)CC([NH-])CS; 378.8
- acetoxy: CC(=O)CC(N)COC(C)=O; CC(=O)CC([NH-])COC(C)=O; 380.0
- methoxycarbonyl: COC(=O)CC(N)CC(C)=O; COC(=O)CC([NH-])CC(C)=O; 380.0
- phenyl: CC(=O)CC(N)Cc1ccccc1; CC(=O)CC([NH-])Cc1ccccc1; 381.4
- benzyl: CC(=O)CC(N)CCc1ccccc1; CC(=O)CC([NH-])CCc1ccccc1; 381.4
- ethynyl: C#CCC(N)CC(C)=O; C#CCC([NH-])CC(C)=O; 381.4
- aminomethyl: CC(=O)CC(N)CCN; CC(=O)CC([NH-])CCN; 382.1
- fluoro: CC(=O)CC(N)CF; CC(=O)CC([NH-])CF; 382.8
- methylthio: CSCC(N)CC(C)=O; CSCC([NH-])CC(C)=O; 383.0
- tert-butyl: CC(=O)CC(N)CC(C)(C)C; CC(=O)CC([NH-])CC(C)(C)C; 383.0
- methoxy: COCC(N)CC(C)=O; COCC([NH-])CC(C)=O; 383.9
- ethyl: CCCC(N)CC(C)=O; CCCC([NH-])CC(C)=O; 384.1
- amino: CC(=O)CC(N)CN; CC(=O)CC([NH-])CN; 384.3
- methyl: CCC(N)CC(C)=O; CCC([NH-])CC(C)=O; 384.4
- vinyl: C=CCC(N)CC(C)=O; C=CCC([NH-])CC(C)=O; 384.5
- isopropyl: CC(=O)CC(N)CC(C)C; CC(=O)CC([NH-])CC(C)C; 385.0
- dimethylamino: CC(=O)CC(N)CN(C)C; CC(=O)CC([NH-])CN(C)C; 385.4
- cyclopropyl: CC(=O)CC(N)CC1CC1; CC(=O)CC([NH-])CC1CC1; 385.9
- H: CC(=O)CC(C)N; CC(=O)CC(C)[NH-]; 386.6